A distorted molecule, computed positions (Å), displacements from the relaxed shape (Å), forces (kcal/mol/Å, ±0.2) and work on the way back, half of force times distance (kcal/mol). Atoms in the order of the SMILES, hydrogens last

## CN(C)/C=C/C=C/C=C/OC(F)(F)F

atom x y z dx dy dz Fx Fy Fz work
C1 -2.535 0.661 -3.069 0.000 0.000 0.000 -13.6 -12.3 -39.3 0.0
N2 -2.466 1.768 -2.235 -0.091 0.018 -0.102 74.1 -24.1 141.2 10.8
C3 -2.405 3.068 -2.737 0.000 0.000 0.000 -10.6 24.0 -35.4 0.0
C4 -1.466 1.576 -1.115 0.000 0.000 0.000 -39.6 4.0 -42.6 0.0
C5 -0.818 0.438 -0.780 0.000 0.000 0.000 -8.4 5.7 -7.6 0.0
C6 0.038 0.374 0.379 0.000 0.000 0.000 2.5 1.3 2.6 0.0
C7 0.702 -0.728 0.780 0.000 0.000 0.000 -0.8 -0.8 -1.2 0.0
C8 1.556 -0.758 1.946 0.000 0.000 0.000 0.3 0.6 0.5 0.0
C9 2.205 -1.855 2.337 0.000 0.000 0.000 0.6 0.1 1.0 0.0
O10 3.022 -1.796 3.462 0.000 0.000 0.000 -1.8 1.3 -2.0 0.0
C11 3.546 -2.964 3.861 0.000 0.000 0.000 1.9 -2.1 0.7 0.0
F12 4.315 -3.524 2.923 0.000 0.000 0.000 -0.4 0.4 0.0 0.0
F13 2.610 -3.862 4.175 0.000 0.000 0.000 -0.4 0.2 -0.2 0.0
F14 4.286 -2.738 4.928 0.000 0.000 0.000 -0.2 0.3 -0.1 0.0
H15 -3.336 0.906 -3.762 0.000 0.000 0.000 -2.1 -10.5 -10.0 0.0
H16 -2.807 -0.248 -2.536 0.000 0.000 0.000 -0.3 2.7 2.7 0.0
H17 -1.618 0.470 -3.641 0.000 0.000 0.000 2.0 -0.8 -1.4 0.0
H18 -3.340 3.201 -3.276 0.000 0.000 0.000 -0.2 12.1 -6.1 0.0
H19 -1.573 3.222 -3.434 0.000 0.000 0.000 2.0 3.2 -1.7 0.0
H20 -2.344 3.823 -1.956 0.000 0.000 0.000 -0.9 -5.0 2.1 0.0
H21 -1.306 2.465 -0.516 0.000 0.000 0.000 -3.7 1.1 -2.6 0.0
H22 -0.937 -0.461 -1.369 0.000 0.000 0.000 -0.1 -0.8 -0.3 0.0
H23 0.151 1.285 0.960 0.000 0.000 0.000 -0.2 -0.3 -0.3 0.0
H24 0.596 -1.645 0.211 0.000 0.000 0.000 0.2 0.1 0.1 0.0
H25 1.676 0.148 2.527 0.000 0.000 0.000 -0.1 -0.2 -0.2 0.0
H26 2.160 -2.810 1.834 0.000 0.000 0.000 0.1 0.0 0.0 0.0

Sum of the work: 10.8 kcal/mol. Energy above the relaxed shape: 11.6 kcal/mol